**Effects of one substituent, calculated (gas phase)**

Length of the C-C bond

substituent        molecule                      length of the C-C bond (Å)
2-thienyl          CC(=O)CC(=O)Cc1cccs1          1.524
H                  acetylacetone, CC(=O)CC(C)=O  1.502
methylsulfonyl     CC(=O)CC(=O)CS(C)(=O)=O       1.520
phenyl             CC(=O)CC(=O)Cc1ccccc1         1.513
cyclopropyl        CC(=O)CC(=O)CC1CC1            1.509
ethyl              CCCC(=O)CC(C)=O               1.509
chloro             CC(=O)CC(=O)CCl               1.518
nitro              CC(=O)CC(=O)C[N+](=O)[O-]     1.529
fluoro             CC(=O)CC(=O)CF                1.514
ethynyl            C#CCC(=O)CC(C)=O              1.525
methylthio         CSCC(=O)CC(C)=O               1.505
dimethylamino      CC(=O)CC(=O)CN(C)C            1.517
carboxy            CC(=O)CC(=O)CC(=O)O           1.517
amino              CC(=O)CC(=O)CN                1.516
dimethylphosphino  CC(=O)CC(=O)CP(C)C            1.496
cyano              CC(=O)CC(=O)CC#N              1.532

Length of the C-N bond

substituent       molecule                      length of the C-N bond (Å)
4-fluorophenyl    CC(C)(C)N(C(=O)O)c1ccc(F)cc1  1.358
H                 CC(C)(C)NC(=O)O               1.347
trifluoromethoxy  CC(C)(C)N(OC(F)(F)F)C(=O)O    1.400
ethyl             CCN(C(=O)O)C(C)(C)C           1.354
carboxy           CC(C)(C)N(C(=O)O)C(=O)O       1.438
vinyl             C=CN(C(=O)O)C(C)(C)C          1.362

Length of the C=O bond

substituent      molecule               length of the C=O bond (Å)
phenyl           O=C(NCc1ccccc1)OCCl    1.206
ethyl            CCCNC(=O)OCCl          1.206
hydroxy          O=C(NCO)OCCl           1.212
methoxy          COCNC(=O)OCCl          1.204
amino            NCNC(=O)OCCl           1.207
acetyl           CC(=O)CNC(=O)OCCl      1.211
cyano            N#CCNC(=O)OCCl         1.203
fluoro           O=C(NCF)OCCl           1.205
ethynyl          C#CCNC(=O)OCCl         1.205
chloro           O=C(NCCl)OCCl          1.201
benzyl           O=C(NCCc1ccccc1)OCCl   1.206
aminomethyl      NCCNC(=O)OCCl          1.211
methoxycarbonyl  COC(=O)CNC(=O)OCCl     1.206
bromo            O=C(NCBr)OCCl          1.201
trifluoromethyl  O=C(NCC(F)(F)F)OCCl    1.203
methylsulfonyl   CS(=O)(=O)CNC(=O)OCCl  1.205
carboxy          O=C(O)CNC(=O)OCCl      1.203
methylthio       CSCNC(=O)OCCl          1.205
hydroxymethyl    O=C(NCCO)OCCl          1.205
isopropyl        CC(C)CNC(=O)OCCl       1.206